## Conformers, computed (gas phase, atoms numbered as in the SMILES, hydrogens last, ±0.1 kcal/mol)

### C[C@@](CCl)(C[C@@H](NN)c1cnccn1)c1cnoc1

| conformer | shape | ΔE (kcal/mol) |
| --- | --- | --- |
| 1 | C1-C2-C3-Cl4 64°; C1-C2-C5-C6 -166°; C2-C5-C6-N7 178°; C5-C6-N7-N8 -177°; C6-N7-N8-H29 82° | 0.00 |
| 2 | C1-C2-C3-Cl4 -60°; C1-C2-C5-C6 80°; C2-C5-C6-N7 175°; C5-C6-N7-N8 -178°; C6-N7-N8-H29 153° | 0.63 |
| 3 | C1-C2-C3-Cl4 58°; C1-C2-C5-C6 44°; C2-C5-C6-N7 54°; C5-C6-N7-N8 180°; C6-N7-N8-H29 -85° | 0.69 |
| 4 | C1-C2-C3-Cl4 177°; C1-C2-C5-C6 -75°; C2-C5-C6-N7 65°; C5-C6-N7-N8 57°; C6-N7-N8-H29 -157° | 2.12 |
| 5 | C1-C2-C3-Cl4 178°; C1-C2-C5-C6 -49°; C2-C5-C6-N7 173°; C5-C6-N7-N8 -74°; C6-N7-N8-H29 88° | 3.34 |

### C[C@@](CCl)(C[C@H](NN)c1cnccn1)c1cnoc1

| conformer | shape | ΔE (kcal/mol) |
| --- | --- | --- |
| 1 | C1-C2-C3-Cl4 59°; C1-C2-C5-C6 54°; C2-C5-C6-N7 -91°; C5-C6-N7-N8 162°; C6-N7-N8-H29 158° | 0.00 |
| 2 | C1-C2-C3-Cl4 63°; C1-C2-C5-C6 -161°; C2-C5-C6-N7 -59°; C5-C6-N7-N8 -65°; C6-N7-N8-H29 -26°; hydrogen bond N8-H···N14 2.20 Å | 0.09 |
| 3 | C1-C2-C3-Cl4 -63°; C1-C2-C5-C6 58°; C2-C5-C6-N7 -92°; C5-C6-N7-N8 175°; C6-N7-N8-H29 -156° | 0.53 |
| 4 | C1-C2-C3-Cl4 64°; C1-C2-C5-C6 78°; C2-C5-C6-N7 -59°; C5-C6-N7-N8 -68°; C6-N7-N8-H29 -89° | 0.75 |
| 5 | C1-C2-C3-Cl4 -58°; C1-C2-C5-C6 -163°; C2-C5-C6-N7 -53°; C5-C6-N7-N8 -66°; C6-N7-N8-H29 145° | 1.44 |

### O=C(O)N(CCO)c1ccco1

| conformer | shape | ΔE (kcal/mol) |
| --- | --- | --- |
| 1 | O1-C2-O3-H13 -3°; O1-C2-N4-C5 -1°; C2-N4-C5-C6 87°; N4-C5-C6-O7 -54°; C5-C6-O7-H18 -31°; hydrogen bond O7-H···O1 2.10 Å | 0.00 |
| 2 | O1-C2-O3-H13 0°; O1-C2-N4-C5 174°; C2-N4-C5-C6 85°; N4-C5-C6-O7 77°; C5-C6-O7-H18 -40° | 1.21 |
| 3 | O1-C2-O3-H13 0°; O1-C2-N4-C5 4°; C2-N4-C5-C6 82°; N4-C5-C6-O7 177°; C5-C6-O7-H18 172° | 1.24 |
| 4 | O1-C2-O3-H13 1°; O1-C2-N4-C5 179°; C2-N4-C5-C6 -90°; N4-C5-C6-O7 -179°; C5-C6-O7-H18 -180° | 1.42 |
| 5 | O1-C2-O3-H13 3°; O1-C2-N4-C5 -176°; C2-N4-C5-C6 -92°; N4-C5-C6-O7 79°; C5-C6-O7-H18 -32° | 1.52 |

### C[Si](C)(C)[C@@H](N)C(=O)NCC(=O)O

| conformer | shape | ΔE (kcal/mol) |
| --- | --- | --- |
| 1 | C1-Si2-C5-N6 -76°; Si2-C5-N6-H24 -38°; Si2-C5-C7-O8 70°; C5-C7-N9-C10 -180°; C7-N9-C10-C11 -75°; hydrogen bond O13-H···O8 1.73 Å | 0.00 |
| 2 | C1-Si2-C5-N6 -49°; Si2-C5-N6-H24 -172°; Si2-C5-C7-O8 -86°; C5-C7-N9-C10 -170°; C7-N9-C10-C11 170° | 3.15 |

### C=Cc1cc2ncoc2cc1NC(=O)n1cnc(B(O)O)n1

| conformer | shape | ΔE (kcal/mol) |
| --- | --- | --- |
| 1 | C1-C2-C3-C4 40°; C10-C11-N12-C13 15°; C11-N12-C13-O14 -1°; N12-C13-N15-C16 179°; N17-C18-B19-O20 180°; hydrogen bond N12-H···N22 2.12 Å | 0.00 |
| 2 | C1-C2-C3-C4 -134°; C10-C11-N12-C13 9°; C11-N12-C13-O14 -2°; N12-C13-N15-C16 179°; N17-C18-B19-O20 -1°; hydrogen bond N12-H···N22 2.13 Å | 0.47 |
| 3 | C1-C2-C3-C4 43°; C10-C11-N12-C13 16°; C11-N12-C13-O14 0°; N12-C13-N15-C16 180°; N17-C18-B19-O20 1°; hydrogen bond N12-H···N22 2.14 Å | 0.62 |
| 4 | C1-C2-C3-C4 -28°; C10-C11-N12-C13 114°; C11-N12-C13-O14 4°; N12-C13-N15-C16 -180°; N17-C18-B19-O20 0° | 3.44 |
| 5 | C1-C2-C3-C4 127°; C10-C11-N12-C13 121°; C11-N12-C13-O14 -2°; N12-C13-N15-C16 -179°; N17-C18-B19-O20 0° | 4.74 |

### O=C(NC(F)(F)F)c1onnc1OC(F)(F)F

| conformer | shape | ΔE (kcal/mol) |
| --- | --- | --- |
| 1 | O1-C2-N3-C4 -1°; C2-N3-C4-F5 -179°; O1-C2-C8-O9 -176°; N11-C12-O13-C14 -90°; C12-O13-C14-F15 -177° | 0.00 |
| 2 | O1-C2-N3-C4 0°; C2-N3-C4-F5 -61°; O1-C2-C8-O9 -179°; N11-C12-O13-C14 3°; C12-O13-C14-F15 60° | 0.71 |
| 3 | O1-C2-N3-C4 3°; C2-N3-C4-F5 61°; O1-C2-C8-O9 -2°; N11-C12-O13-C14 48°; C12-O13-C14-F15 -75° | 1.17 |
| 4 | O1-C2-N3-C4 3°; C2-N3-C4-F5 60°; O1-C2-C8-O9 1°; N11-C12-O13-C14 -23°; C12-O13-C14-F15 -51° | 1.25 |
| 5 | O1-C2-N3-C4 0°; C2-N3-C4-F5 61°; O1-C2-C8-O9 0°; N11-C12-O13-C14 7°; C12-O13-C14-F15 177° | 1.32 |